## Geometry, calculated (gas phase, Å, at the energy minimum)

54
C17H30N2O4S
C 1.140 0.698 -3.321
H 1.237 -0.762 0.907
C -0.258 1.827 -1.554
N 0.368 -0.503 0.460
C 1.017 -2.913 3.037
H 1.918 -0.044 -3.490
C -2.150 -2.664 2.388
H 0.047 -0.168 3.057
N -2.082 -0.381 3.226
H -1.184 1.414 -1.960
O 1.738 4.780 -2.564
H 0.728 4.668 -0.761
H 1.011 -2.931 0.906
H 1.778 1.973 -4.938
C -0.833 -0.900 1.201
H 0.232 0.348 -3.820
O -0.826 -1.161 -1.618
H -0.346 2.963 -4.337
H -1.271 -2.048 4.268
C 1.559 2.056 -3.873
H -0.553 -5.075 2.385
H -0.404 -4.940 0.630
H 1.259 -1.860 3.180
C 1.122 4.006 -1.533
H -2.134 0.207 4.048
C -2.120 -1.787 3.627
C -0.992 1.397 2.068
C 0.862 0.830 -1.825
H 1.954 -3.470 3.078
H 1.808 4.611 -4.597
H 0.282 5.263 -3.963
H 0.412 -3.235 3.884
H -1.903 1.625 1.483
H -0.907 3.764 -2.168
C 1.072 4.524 -3.799
C 0.492 3.127 -3.657
H 1.887 3.373 -1.075
C 0.076 -4.698 1.578
H 2.485 2.372 -3.384
O -0.193 2.255 2.349
H 1.022 -5.237 1.624
H -2.186 -3.714 2.679
C -0.878 -0.053 2.479
O 1.612 -1.615 -1.391
H -3.030 -1.943 4.206
H 1.780 1.117 -1.306
C -0.984 -2.421 1.417
C 0.016 3.182 -2.200
H -1.687 -0.588 0.596
C 0.317 -3.196 1.710
H -1.304 -2.802 0.443
S 0.475 -0.775 -1.159
H -0.395 1.955 -0.480
H -3.083 -2.449 1.861

Structure: CC(C)[C@H]1CCN[C@H](C=O)[C@H]1NS(=O)(=O)[C@H]1CC[C@@H]2COC[C@@H]2C1